Enthalpies of isomers (calculated, isolated molecules, 298.15 K, ±0.3 kcal/mol):

C9H14O:

isomer	ΔH relative to the lowest isomer listed (kcal/mol)
C#C[C@@H]1CC[C@@H](OC)CC1	0.0
C#C[C@@H]1CC[C@H](OC)CC1	0.3

C15H20N2O4S:

isomer	ΔH relative to the lowest isomer listed (kcal/mol)
C=Cc1nsnc1[C@H](OC(C)(C)C)C(=O)[C@H]1CO[C@H]2O[C@H]2C1	1.2
C=Cc1nsnc1[C@H](OC(C)(C)C)C(=O)[C@@H]1CO[C@H]2O[C@H]2C1	0.0
C=Cc1nsnc1[C@H](OC(C)(C)C)C(=O)[C@H]1CO[C@@H]2O[C@@H]2C1	0.1

C11H25N5O2S:

isomer	ΔH relative to the lowest isomer listed (kcal/mol)
CC(=O)N(N)[C@](C)([C@H](CN)CO)C1(N(C)N)CSC1	1.0
CC(=O)N(N)[C@](C)([C@@H](CN)CO)C1(N(C)N)CSC1	0.0